## Computed geometry (isolated molecules, Å, at the energy minimum)

8
C2N4O2
O -0.0350 -0.2505 -1.6241
O 0.5220 -1.1849 0.3308
N -0.7718 1.6795 -0.9618
N -0.5981 1.0360 -2.0116
N -0.3896 0.9909 0.1664
C 0.0269 -0.1256 -0.3270
N 0.6666 -1.0706 2.7900
C 0.5791 -1.0749 1.6375

Structure: N#COc1nnno1